Distorted molecules, calculated positions (Å) and forces (eV/Å, ±0.009). Atoms in the order of the SMILES, hydrogens last

# C#CC[C@H]1C=C[C@@H](OC)C=C1

Energy above the relaxed shape: 0.538 eV

23
positions, forces
C 2.929 -1.642 -2.457 -0.014 0.008 0.004
C 2.177 -0.774 -2.089 -0.018 0.018 0.008
C 1.239 0.253 -1.642 0.025 0.023 -0.010
C -0.146 -0.323 -1.274 -0.002 0.016 -0.027
C -0.037 -1.296 -0.142 0.011 -0.035 0.008
C -0.708 -1.176 1.003 0.018 0.004 -0.024
C -1.658 -0.056 1.300 0.018 -0.030 -0.058
O -1.331 0.600 2.528 0.159 0.163 0.197
C -0.059 1.219 2.526 0.197 1.435 3.111
C -1.762 0.921 0.169 -0.020 0.042 0.003
C -1.092 0.800 -0.976 0.010 -0.005 -0.016
H 3.598 -2.397 -2.784 0.020 -0.021 -0.009
H 1.120 0.997 -2.433 -0.001 -0.020 0.017
H 1.650 0.770 -0.773 -0.005 -0.003 -0.006
H -0.503 -0.858 -2.161 -0.003 -0.005 0.006
H 0.637 -2.131 -0.290 -0.013 0.015 0.008
H -0.577 -1.908 1.790 0.002 -0.007 0.015
H -2.648 -0.471 1.505 0.000 0.007 0.017
H 0.076 1.784 3.693 -0.392 -1.740 -3.616
H 0.743 0.492 2.383 0.012 0.056 0.191
H 0.017 1.982 1.747 -0.011 0.095 0.175
H -2.424 1.763 0.328 0.012 -0.014 -0.001
H -1.219 1.546 -1.753 -0.001 -0.002 0.007

# C=C[C@@H](OC/C=C\Br)C1CCC1

Energy above the relaxed shape: 8.933 eV

27
positions, forces
C -0.963 -0.373 -2.551 -12.855 -8.499 -10.072
C -0.123 0.243 -2.112 17.878 10.855 11.622
C 0.221 0.119 -0.401 -0.771 -0.917 -3.325
O 1.527 -0.393 -0.229 1.594 -2.162 0.887
C 1.652 -1.950 -0.279 -8.599 4.212 -1.427
C 0.886 -2.597 0.970 8.851 7.426 -1.171
C -0.085 -3.276 0.718 -8.179 -7.235 5.648
Br -0.900 -3.908 -0.718 -0.944 -0.566 -2.629
C 0.223 1.520 0.142 -1.280 -0.353 -0.171
C -1.375 2.249 0.191 10.946 7.442 2.363
C -0.768 2.556 1.632 -0.942 6.847 -4.092
C 0.204 1.605 1.677 2.157 -5.830 0.580
H -0.992 -0.268 -3.630 -1.037 -0.743 -0.353
H -1.675 -0.900 -2.021 -1.366 -1.229 0.763
H 0.764 0.848 -2.615 -2.174 -1.262 0.837
H -0.551 -0.655 0.017 0.990 1.776 -0.451
H 1.213 -2.058 -1.375 0.252 -0.759 2.479
H 2.510 -2.377 -0.321 6.407 -1.262 0.020
H 1.373 -2.205 1.910 -1.144 -1.053 -0.876
H -0.650 -3.885 1.739 1.581 2.029 -2.836
H 0.974 2.200 -0.396 -1.052 -1.053 0.986
H -1.870 1.505 0.081 -6.986 -8.430 -1.276
H -1.259 3.008 -0.562 -1.102 0.286 0.012
H -0.214 3.551 1.566 -0.216 -0.542 -1.163
H -1.279 2.954 2.367 -3.644 0.293 4.271
H 1.165 1.703 2.130 0.458 0.590 0.609
H -0.312 0.724 2.204 1.177 0.139 -1.235